## Computed binding of pairs of molecules (gas phase, best geometry found, against the relaxed molecules far apart, machine-learned potential, ±0.1 kcal/mol)

pair: binding energy (kcal/mol), closest contact
COC(Cl)Cl with FC(F)F: 3.2, H···F 2.87 Å
F with FF: 1.0, H···F 2.12 Å
NC[C@@H]1CN1 with OC=O: 13.0, N···H 1.70 Å
CSC with c1cnc[nH]1: 5.9, S···H 2.44 Å
NC/C=C/CCl with c1ccsc1: 5.0, H···C 2.81 Å
C=O with O=S=O: 5.3, H···O 2.42 Å
C#CC[N+](=O)[O-] with Clc1ccccc1: 6.0, H···C 2.74 Å
CC[C@@H]1CN1 with Oc1ccccc1: 11.3, N···H 1.81 Å
N#C[C@@H](N)CF with CSC: 5.9, N···H 2.63 Å
COCOCF with C=C: 0.2, O···H 2.52 Å
Cc1ccn[nH]1 with Nc1ccccc1: 9.2, H···N 2.15 Å
C=C/C=N/CF with c1ccccc1: 3.8, H···C 2.68 Å